Enthalpies of homolysis, computed (gas phase, 298.15 K, ±0.02 eV)

**NCCCCC(N)=O**

bond: radicals formed; enthalpy of homolysis (eV)
N-H: [NH]C(=O)CCCCN + [H]; 4.898
N-H: [NH]CCCCC(N)=O + [H]; 4.346
C-N: NCCCC[C]=O + [NH2]; 4.307
C-H: NC[CH]CCC(N)=O + [H]; 4.255
C-H: NCC[CH]CC(N)=O + [H]; 4.196
C-H: NCCC[CH]C(N)=O + [H]; 4.030
C-H: N[CH]CCCC(N)=O + [H]; 3.938
C-C: [CH2]CN + [CH2]CC(N)=O; 3.924
C-C: [CH2]CCCN + N[C]=O; 3.841
C-C: [CH2]CCN + [CH2]C(N)=O; 3.781
C-N: [NH2] + [CH2]CCCC(N)=O; 3.749
C-C: [CH2]N + [CH2]CCC(N)=O; 3.605

**NCCCCC1CC1**

C-H: NCCCCC1[CH]C1 + [H]; 4.714
C-H: NCCCC[C]1CC1 + [H]; 4.606
N-H: [NH]CCCCC1CC1 + [H]; 4.305
C-H: NC[CH]CCC1CC1 + [H]; 4.298
C-H: NCC[CH]CC1CC1 + [H]; 4.297
C-C: [CH2]CCCN + [CH]1CC1; 4.264
C-H: NCCC[CH]C1CC1 + [H]; 4.203
C-H: N[CH]CCCC1CC1 + [H]; 3.999
C-C: [CH2]CN + [CH2]CC1CC1; 3.862
C-C: [CH2]CCN + [CH2]C1CC1; 3.733
C-N: [NH2] + [CH2]CCCC1CC1; 3.700
C-C: [CH2]N + [CH2]CCC1CC1; 3.545

**NCCCCC1CCC1**

C-H: NCCCCC1[CH]CC1 + [H]; 4.357
C-H: NCCCCC1C[CH]C1 + [H]; 4.335
N-H: [NH]CCCCC1CCC1 + [H]; 4.322
C-H: NC[CH]CCC1CCC1 + [H]; 4.307
C-H: NCC[CH]CC1CCC1 + [H]; 4.292
C-H: NCCCC[C]1CCC1 + [H]; 4.269
C-H: NCCC[CH]C1CCC1 + [H]; 4.263
C-H: N[CH]CCCC1CCC1 + [H]; 3.987
C-C: [CH2]CCCN + [CH]1CCC1; 3.910
C-C: [CH2]CN + [CH2]CC1CCC1; 3.860
C-C: [CH2]CCN + [CH2]C1CCC1; 3.814
C-N: [NH2] + [CH2]CCCC1CCC1; 3.696
C-C: [CH2]N + [CH2]CCC1CCC1; 3.543

**NCCCCCCl**

C-H: NC[CH]CCCCl + [H]; 4.296
N-H: [NH]CCCCCCl + [H]; 4.295
C-H: NCC[CH]CCCl + [H]; 4.294
C-H: NCCCC[CH]Cl + [H]; 4.231
C-H: NCCC[CH]CCl + [H]; 4.206
C-H: N[CH]CCCCCl + [H]; 3.985
C-C: [CH2]CN + [CH2]CCCl; 3.874
C-C: [CH2]CCN + [CH2]CCl; 3.851
C-C: [CH2]CCCN + [CH2]Cl; 3.845
C-N: [NH2] + [CH2]CCCCCl; 3.699
C-Cl: [CH2]CCCCN + [Cl]; 3.691
C-C: [CH2]N + [CH2]CCCCl; 3.539

**NCCCCCN**

N-H: [NH]CCCCCN + [H]; 4.319
C-H: NC[CH]CCCN + [H]; 4.302
C-H: NCC[CH]CCN + [H]; 4.272
C-H: N[CH]CCCCN + [H]; 4.001
C-C: [CH2]CN + [CH2]CCN; 3.854
C-N: [NH2] + [CH2]CCCCN; 3.702
C-C: [CH2]N + [CH2]CCCN; 3.549

**NCCCCF**

C-F: [CH2]CCCN + [F]; 4.912
C-H: NCC[CH]CF + [H]; 4.301
C-H: NC[CH]CCF + [H]; 4.299
C-H: NCCC[CH]F + [H]; 4.299
N-H: [NH]CCCCF + [H]; 4.287
C-H: N[CH]CCCF + [H]; 4.004
C-C: [CH2]CCN + [CH2]F; 3.980
C-C: [CH2]CN + [CH2]CF; 3.912
C-N: [NH2] + [CH2]CCCF; 3.701
C-C: [CH2]N + [CH2]CCF; 3.555

**NCCCCS**

N-H: [NH]CCCCS + [H]; 4.306
C-H: NC[CH]CCS + [H]; 4.295
C-H: NCC[CH]CS + [H]; 4.242
C-H: NCCC[CH]S + [H]; 4.077
C-H: N[CH]CCCS + [H]; 3.980
C-C: [CH2]CN + [CH2]CS; 3.835
S-H: NCCCC[S] + [H]; 3.762
C-N: [NH2] + [CH2]CCCS; 3.703
C-C: [CH2]CCN + [CH2]S; 3.606
C-C: [CH2]N + [CH2]CCS; 3.549
C-S: [CH2]CCCN + [SH]; 3.249

**NCCCN[N+](=O)[O-]**

N-H: NCCC[N][N+](=O)[O-] + [H]; 4.433
N-H: [NH]CCCN[N+](=O)[O-] + [H]; 4.371
C-H: NC[CH]CN[N+](=O)[O-] + [H]; 4.353
C-N: [CH2]CCN + [NH][N+](=O)[O-]; 4.096
C-H: N[CH]CCN[N+](=O)[O-] + [H]; 4.035
C-H: NCC[CH]N[N+](=O)[O-] + [H]; 4.002
C-N: [NH2] + [CH2]CCN[N+](=O)[O-]; 3.829
C-C: [CH2]CN + [CH2]N[N+](=O)[O-]; 3.795
C-C: [CH2]N + [CH2]CN[N+](=O)[O-]; 3.739
N-N: [NH]CCCN + O=[N+][O-]; 2.312